**Electron affinities of radicals (computed, gas phase, 298.15 K, ±0.7 kcal/mol)**

radical	anion	electron affinity (kcal/mol)
C#Cc1cc(C(C)c2cnon2)ccc1[S]	C#Cc1cc(C(C)c2cnon2)ccc1[S-]	65.3
C#Cc1cc(C(CCO)Sc2nnc([N]O)[nH]2)nc(C)c1[N+](=O)[O-]	C#Cc1cc(C(CCO)Sc2nnc([N-]O)[nH]2)nc(C)c1[N+](=O)[O-]	52.9
C#Cc1cc(C(CCO)Sc2nnc(N[O])[nH]2)nc(C)c1[N+](=O)[O-]	C#Cc1cc(C(CCO)Sc2nnc(N[O-])[nH]2)nc(C)c1[N+](=O)[O-]	47.0
C#Cc1cc(C(CCO)SC2=NN=C(NO)[N]2)nc(C)c1[N+](=O)[O-]	C#Cc1cc(C(CCO)Sc2nnc(NO)[n-]2)nc(C)c1[N+](=O)[O-]	77.0
[C]#Cc1cc(C(F)(F)F)cnc1C#N	[C-]#Cc1cc(C(F)(F)F)cnc1C#N	96.2
[C]#Cc1cc(C)cnc1OC(F)(F)F	[C-]#Cc1cc(C)cnc1OC(F)(F)F	82.4